Reaction enthalpies from bond strengths (calculated, gas phase, 298.15 K, bond dissociation enthalpies in kJ/mol, from a machine-learned potential, ±2 kJ/mol):

CC(C)CCCOO + hydrogen chloride (Cl) -> CC(Cl)CCCOO + methane (C); broken C-C in CC(C)CCCOO 367.9, Cl-H in hydrogen chloride (Cl) 431.1; formed C-Cl in CC(Cl)CCCOO 366.4, C-H in methane (C) 438.0; ΔH 799.0 - 804.4 = -5.4 kJ/mol